## Isomers of C13H18F3NO3S (computed, gas phase, 298.15 K, machine-learned potential, ±1.3 kJ/mol)

| isomer | relative enthalpy (kJ/mol) |
| --- | --- |
| O=C(N[C@@H]1[C@@H]2CC[C@@H]2[C@H](S)[C@H]1C(F)(F)F)[C@@H]1CCO[C@@H]1O | 0.0 |
| O=C(N[C@@H]1[C@@H]2CC[C@@H]2[C@@H](S)[C@H]1C(F)(F)F)[C@H]1CCO[C@H]1O | 5.8 |
| O=C(N[C@@H]1[C@@H]2CC[C@@H]2[C@H](S)[C@@H]1C(F)(F)F)[C@H]1CCO[C@@H]1O | 16.9 |
| O=C(N[C@@H]1[C@@H]2CC[C@H]2[C@H](S)[C@H]1C(F)(F)F)[C@@H]1CCO[C@@H]1O | 80.2 |